## Computed enthalpies of homolysis (isolated molecules, 298.15 K, some bonds left out, machine-learned potential, ±0.5 kcal/mol)

### C=CS(=O)(=O)CCCF

bond: radicals formed; enthalpy of homolysis (kcal/mol)
C-S: [CH]=C + O=[S](=O)CCCF; 80.3
C-S: C=C[S](=O)=O + [CH2]CCF; 72.2
C-C: [CH2]S(=O)(=O)C=C + [CH2]CF; 93.5
C-C: [CH2]CS(=O)(=O)C=C + [CH2]F; 91.5
C-F: [CH2]CCS(=O)(=O)C=C + [F]; 113.3
C-H: [CH]=CS(=O)(=O)CCCF + [H]; 111.1
C-H: C=[C]S(=O)(=O)CCCF + [H]; 111.4
C-H: C=CS(=O)(=O)[CH]CCF + [H]; 100.4
C-H: C=CS(=O)(=O)C[CH]CF + [H]; 99.5
C-H: C=CS(=O)(=O)CC[CH]F + [H]; 100.0

### C=CC1CC(C2CC2)CO1

C-C: [CH]=C + [CH]1CC(C2CC2)CO1; 95.9
C-C: C=CC1C[CH]CO1 + [CH]1CC1; 96.9
C-H: [CH]=CC1CC(C2CC2)CO1 + [H]; 111.6
C-H: C=[C]C1CC(C2CC2)CO1 + [H]; 108.6
C-H: C=C[C]1CC(C2CC2)CO1 + [H]; 78.0
C-H: C=CC1[CH]C(C2CC2)CO1 + [H]; 98.8
C-H: C=CC1C[C](C2CC2)CO1 + [H]; 95.2
C-H: C=CC1CC([C]2CC2)CO1 + [H]; 106.7
C-H: C=CC1CC(C2[CH]C2)CO1 + [H]; 109.0
C-H: C=CC1CC(C2CC2)[CH]O1 + [H]; 93.7

### CS(=O)(=O)C(O)CC(CO)ON=Cc1nnn[nH]1

C-S: [CH3] + O=[S](=O)C(O)CC(CO)ON=Cc1nnn[nH]1; 72.5
C-S: C[S](=O)=O + O[CH]CC(CO)ON=Cc1nnn[nH]1; 68.4
C-O: CS(=O)(=O)[CH]CC(CO)ON=Cc1nnn[nH]1 + [OH]; 93.9
C-C: CS(=O)(=O)[CH]O + [CH2]C(CO)ON=Cc1nnn[nH]1; 89.1
C-C: [CH2]C(O)S(C)(=O)=O + OC[CH]ON=Cc1nnn[nH]1; 93.3
C-C: CS(=O)(=O)C(O)C[CH]ON=Cc1nnn[nH]1 + [CH2]O; 86.3
C-O: [CH2]C(CC(O)S(C)(=O)=O)ON=Cc1nnn[nH]1 + [OH]; 95.5
C-O: CS(=O)(=O)C(O)C[CH]CO + [O]N=Cc1nnn[nH]1; 68.4
N-O: CS(=O)(=O)C(O)CC([O])CO + [N]=Cc1nnn[nH]1; 60.9
C-C: [CH]=NOC(CO)CC(O)S(C)(=O)=O + [c]1nnn[nH]1; 126.5
C-H: [CH2]S(=O)(=O)C(O)CC(CO)ON=Cc1nnn[nH]1 + [H]; 106.3
C-H: CS(=O)(=O)[C](O)CC(CO)ON=Cc1nnn[nH]1 + [H]; 93.1
C-H: CS(=O)(=O)C(O)[CH]C(CO)ON=Cc1nnn[nH]1 + [H]; 101.6
C-H: CS(=O)(=O)C(O)C[C](CO)ON=Cc1nnn[nH]1 + [H]; 97.2
C-H: CS(=O)(=O)C(O)CC([CH]O)ON=Cc1nnn[nH]1 + [H]; 93.9
O-H: CS(=O)(=O)C(O)CC(C[O])ON=Cc1nnn[nH]1 + [H]; 108.5
C-H: CS(=O)(=O)C(O)CC(CO)ON=[C]c1nnn[nH]1 + [H]; 110.3
N-H: CS(=O)(=O)C(O)CC(CO)ON=CC1=NN=N[N]1 + [H]; 109.7

### C=CCN(C)C(=O)COC

C-C: [CH]=C + [CH2]N(C)C(=O)COC; 93.6
C-N: [CH2]C=C + C[N]C(=O)COC; 76.0
C-N: C=CC[N]C(=O)COC + [CH3]; 90.7
C-N: C=CC[N]C + COC[C]=O; 91.4
C-C: C=CCN(C)[C]=O + [CH2]OC; 80.8
C-O: [CH2]C(=O)N(C)CC=C + C[O]; 80.6
C-O: C=CCN(C)C(=O)C[O] + [CH3]; 83.8
C-H: [CH]=CCN(C)C(=O)COC + [H]; 111.9
C-H: C=[C]CN(C)C(=O)COC + [H]; 108.6
C-H: C=C[CH]N(C)C(=O)COC + [H]; 83.0
C-H: [CH2]N(CC=C)C(=O)COC + [H]; 93.9
C-H: C=CCN(C)C(=O)[CH]OC + [H]; 90.4
C-H: [CH2]OCC(=O)N(C)CC=C + [H]; 96.8

### CS(=O)c1ccc(F)s1

C-S: [CH3] + O=[S]c1ccc(F)s1; 51.0
C-S: C[S]=O + Fc1cc[c]s1; 68.6
C-F: CS(=O)c1cc[c]s1 + [F]; 123.2
C-H: [CH2]S(=O)c1ccc(F)s1 + [H]; 101.6
C-H: CS(=O)c1[c]cc(F)s1 + [H]; 115.7
C-H: CS(=O)c1c[c]c(F)s1 + [H]; 117.7

### NCc1c[nH]c2cc(C3CC3)ccc12

C-N: [NH2] + [CH2]c1c[nH]c2cc(C3CC3)ccc12; 72.6
C-C: [CH2]N + [c]1c[nH]c2cc(C3CC3)ccc12; 102.5
C-C: NCc1c[nH]c2c[c]ccc12 + [CH]1CC1; 112.4
N-H: [NH]Cc1c[nH]c2cc(C3CC3)ccc12 + [H]; 100.2
C-H: N[CH]c1c[nH]c2cc(C3CC3)ccc12 + [H]; 82.7
C-H: NCc1[c][nH]c2cc(C3CC3)ccc12 + [H]; 119.1
N-H: NCC1=C[N]c2cc(C3CC3)ccc21 + [H]; 89.6
C-H: NCc1c[nH]c2[c]c(C3CC3)ccc12 + [H]; 113.3
C-H: NCc1c[nH]c2cc([C]3CC3)ccc12 + [H]; 96.7
C-H: NCc1c[nH]c2cc(C3[CH]C3)ccc12 + [H]; 108.0
C-H: NCc1c[nH]c2cc(C3CC3)[c]cc12 + [H]; 112.4
C-H: NCc1c[nH]c2cc(C3CC3)c[c]c12 + [H]; 112.3